**Torsional energies, calculated (isolated molecules, the rest relaxed at each angle, atoms numbered as in the SMILES, hydrogens last, machine-learned potential, ±0.1 kcal/mol)**

CN(C)[C@@H]1CC(=O)OC1=O

C1-N2-C4-C5 angle (degrees): relative energy (kcal/mol)
0: 6.4
15: 5.8
30: 3.9
45: 2.2
60: 1.6
75: 2.5
90: 4.8
105: 7.7
120: 10.0
135: 9.9
150: 7.5
165: 4.4
180: 1.8
195: 0.0
210: 0.8
225: 2.4
240: 4.3
255: 4.3
270: 2.5
285: 1.6
300: 1.2
315: 1.6
330: 3.3
345: 5.3

O=C(Cl)CO

O1-C2-C4-O5 angle (degrees): relative energy (kcal/mol)
0: 0.0
15: 0.2
30: 1.1
45: 2.4
60: 3.7
75: 4.4
90: 4.1
105: 3.0
120: 2.3
135: 1.9
150: 1.9
165: 2.1
180: 2.6
195: 2.1
210: 1.9
225: 1.9
240: 2.3
255: 3.0
270: 4.1
285: 4.4
300: 3.7
315: 2.4
330: 1.1
345: 0.2

O=c1ccoc(CF)c1

O5-C6-C7-F8 angle (degrees): relative energy (kcal/mol)
0: 3.2
15: 2.8
30: 1.8
45: 0.8
60: 0.3
75: 0.3
90: 0.8
105: 1.5
120: 1.8
135: 1.6
150: 1.0
165: 0.3
180: 0.0
195: 0.3
210: 1.0
225: 1.6
240: 1.8
255: 1.5
270: 0.8
285: 0.3
300: 0.3
315: 0.8
330: 1.8
345: 2.8

CC(=O)Nc1cncs1

C2-N4-C5-C6 angle (degrees): relative energy (kcal/mol)
0: 2.4
15: 2.0
30: 1.3
45: 0.7
60: 0.3
75: 0.1
90: 0.0
105: 0.1
120: 0.3
135: 0.8
150: 1.4
165: 2.0
180: 2.2
195: 2.0
210: 1.4
225: 0.8
240: 0.3
255: 0.1
270: 0.0
285: 0.1
300: 0.3
315: 0.7
330: 1.3
345: 2.0

CC(=O)O/N=C/Cl

C1-C2-O4-N5 angle (degrees): relative energy (kcal/mol)
0: 0.0
15: 0.4
30: 1.5
45: 3.3
60: 5.3
75: 7.2
90: 8.4
105: 8.1
120: 6.3
135: 3.9
150: 1.7
165: 0.5
180: 0.2
195: 0.5
210: 1.7
225: 3.9
240: 6.3
255: 8.1
270: 8.4
285: 7.2
300: 5.3
315: 3.3
330: 1.5
345: 0.4